Isomers (calculated, isolated molecules, 298.15 K, ±0.2 kcal/mol):

**C9H18N2O**

isomer	ΔH relative to the lowest isomer listed (kcal/mol)
CC(=O)[C@H]1CCC[C@@H](N(C)C)N1	0.1
CC(=O)[C@H]1CCC[C@H](N(C)C)N1	0.0

**C15H21NS**

isomer	ΔH relative to the lowest isomer listed (kcal/mol)
c1ccc(CCC[C@H]2NCC[C@@H]3SC[C@@H]23)cc1	7.4
c1ccc(CCC[C@H]2NCC[C@H]3SC[C@H]23)cc1	5.1
c1ccc(CCC[C@H]2NCC[C@@H]3SC[C@H]23)cc1	1.8
c1ccc(CCC[C@H]2NCC[C@H]3SC[C@@H]23)cc1	0.0

**C12H14O**

isomer	ΔH relative to the lowest isomer listed (kcal/mol)
C/C=C\[C@H](C=O)Cc1ccccc1	0.5
C/C=C/[C@H](C=O)Cc1ccccc1	0.0

**C7H12OS**

isomer	ΔH relative to the lowest isomer listed (kcal/mol)
C=C[C@H](C)S/C=C\OC	2.2
C=C[C@H](C)S/C=C/OC	0.0